## Conformers, computed (isolated molecules, atoms numbered as in the SMILES, hydrogens last, from a machine-learned potential, ±0.4 kJ/mol)

### CC(=O)N/C=C/[C@H]1C[C@@H]1O

conformer	shape	relative energy (kJ/mol)
1	C1-C2-N4-C5 180°; C2-N4-C5-C6 179°; C5-C6-C7-C8 21°; C8-C9-O10-H21 73°	0.00
2	C1-C2-N4-C5 -179°; C2-N4-C5-C6 179°; C5-C6-C7-C8 16°; C8-C9-O10-H21 -149°	0.62
3	C1-C2-N4-C5 177°; C2-N4-C5-C6 179°; C5-C6-C7-C8 19°; C8-C9-O10-H21 -148°	0.93
4	C1-C2-N4-C5 -180°; C2-N4-C5-C6 -179°; C5-C6-C7-C8 -99°; C8-C9-O10-H21 -149°	2.85
5	C1-C2-N4-C5 1°; C2-N4-C5-C6 178°; C5-C6-C7-C8 145°; C8-C9-O10-H21 -148°	5.99

### CC(=O)N/C=C\[C@H]1C[C@@H]1O

conformer	shape	relative energy (kJ/mol)
1	C1-C2-N4-C5 -178°; C2-N4-C5-C6 179°; C5-C6-C7-C8 -132°; C8-C9-O10-H21 77°	0.00
2	C1-C2-N4-C5 -180°; C2-N4-C5-C6 -179°; C5-C6-C7-C8 57°; C8-C9-O10-H21 78°	3.97
3	C1-C2-N4-C5 2°; C2-N4-C5-C6 179°; C5-C6-C7-C8 -131°; C8-C9-O10-H21 80°	8.99
4	C1-C2-N4-C5 -2°; C2-N4-C5-C6 -180°; C5-C6-C7-C8 58°; C8-C9-O10-H21 76°	9.65

### CC(=O)N/C=C/[C@H]1C[C@H]1OC(F)(F)F

conformer	shape	relative energy (kJ/mol)
1	C1-C2-N4-C5 177°; C2-N4-C5-C6 179°; C5-C6-C7-C8 144°; C8-C9-O10-C11 165°; C9-O10-C11-F12 -60°	0.00
2	C1-C2-N4-C5 178°; C2-N4-C5-C6 -179°; C5-C6-C7-C8 146°; C8-C9-O10-C11 -83°; C9-O10-C11-F12 66°	0.29
3	C1-C2-N4-C5 179°; C2-N4-C5-C6 -180°; C5-C6-C7-C8 28°; C8-C9-O10-C11 165°; C9-O10-C11-F12 61°	2.05
4	C1-C2-N4-C5 179°; C2-N4-C5-C6 179°; C5-C6-C7-C8 31°; C8-C9-O10-C11 -82°; C9-O10-C11-F12 -53°	3.39
5	C1-C2-N4-C5 1°; C2-N4-C5-C6 176°; C5-C6-C7-C8 24°; C8-C9-O10-C11 165°; C9-O10-C11-F12 63°	8.86